Computed bond lengths and angles (isolated molecules, atoms numbered as in the SMILES, hydrogens last)

NC(=O)[C@@H]1[C@@H](F)[C@H](NS(=O)(=O)c2nnon2)C[C@@H]1B(O)O:

{"bond": "N1-C2", "length_angstrom": 1.347}
{"bond": "C2=O3", "length_angstrom": 1.225}
{"bond": "C2-C4", "length_angstrom": 1.515}
{"bond": "C4-C5", "length_angstrom": 1.524}
{"bond": "C5-F6", "length_angstrom": 1.391}
{"bond": "C5-C7", "length_angstrom": 1.539}
{"bond": "C7-N8", "length_angstrom": 1.463}
{"bond": "N8-S9", "length_angstrom": 1.606}
{"bond": "S9=O10", "length_angstrom": 1.417}
{"bond": "S9=O11", "length_angstrom": 1.418}
{"bond": "S9-C12", "length_angstrom": 1.777}
{"bond": "C12:N13", "length_angstrom": 1.382}
{"bond": "N13:N14", "length_angstrom": 1.252}
{"bond": "N14:O15", "length_angstrom": 1.400}
{"bond": "O15:N16", "length_angstrom": 1.353}
{"bond": "C7-C17", "length_angstrom": 1.545}
{"bond": "C17-C18", "length_angstrom": 1.538}
{"bond": "C18-B19", "length_angstrom": 1.595}
{"bond": "B19-O20", "length_angstrom": 1.347}
{"bond": "B19-O21", "length_angstrom": 1.375}
{"bond": "C18-C4", "length_angstrom": 1.539}
{"bond": "N16:C12", "length_angstrom": 1.297}

{"angle": "N1-C2-O3", "value_degrees": 122.2}
{"angle": "N1-C2-C4", "value_degrees": 114.9}
{"angle": "O3-C2-C4", "value_degrees": 122.8}
{"angle": "C2-C4-C5", "value_degrees": 115.6}
{"angle": "C2-C4-C18", "value_degrees": 117.4}
{"angle": "C5-C4-C18", "value_degrees": 102.2}
{"angle": "C4-C5-F6", "value_degrees": 111.3}
{"angle": "C4-C5-C7", "value_degrees": 105.4}
{"angle": "F6-C5-C7", "value_degrees": 111.4}
{"angle": "C5-C7-N8", "value_degrees": 110.6}
{"angle": "C5-C7-C17", "value_degrees": 104.9}
{"angle": "N8-C7-C17", "value_degrees": 113.4}
{"angle": "C7-N8-S9", "value_degrees": 120.8}
{"angle": "N8-S9-O10", "value_degrees": 109.0}

NC(=O)[C@@H]1[C@@H](F)[C@H](NS(=O)(=O)c2nnon2)C[C@H]1B(O)O:

{"bond": "N1-C2", "length_angstrom": 1.347}
{"bond": "C2=O3", "length_angstrom": 1.225}
{"bond": "C2-C4", "length_angstrom": 1.517}
{"bond": "C4-C5", "length_angstrom": 1.517}
{"bond": "C5-F6", "length_angstrom": 1.396}
{"bond": "C5-C7", "length_angstrom": 1.518}
{"bond": "C7-N8", "length_angstrom": 1.453}
{"bond": "N8-S9", "length_angstrom": 1.606}
{"bond": "S9=O10", "length_angstrom": 1.419}
{"bond": "S9=O11", "length_angstrom": 1.416}
{"bond": "S9-C12", "length_angstrom": 1.774}
{"bond": "C12:N13", "length_angstrom": 1.380}
{"bond": "N13:N14", "length_angstrom": 1.254}
{"bond": "N14:O15", "length_angstrom": 1.393}
{"bond": "O15:N16", "length_angstrom": 1.355}
{"bond": "C7-C17", "length_angstrom": 1.533}
{"bond": "C17-C18", "length_angstrom": 1.552}
{"bond": "C18-B19", "length_angstrom": 1.588}
{"bond": "B19-O20", "length_angstrom": 1.351}
{"bond": "B19-O21", "length_angstrom": 1.364}
{"bond": "C18-C4", "length_angstrom": 1.549}
{"bond": "N16:C12", "length_angstrom": 1.295}

{"angle": "N1-C2-O3", "value_degrees": 122.0}
{"angle": "N1-C2-C4", "value_degrees": 115.9}
{"angle": "O3-C2-C4", "value_degrees": 122.1}
{"angle": "C2-C4-C5", "value_degrees": 115.7}
{"angle": "C2-C4-C18", "value_degrees": 114.1}
{"angle": "C5-C4-C18", "value_degrees": 102.6}
{"angle": "C4-C5-F6", "value_degrees": 112.5}
{"angle": "C4-C5-C7", "value_degrees": 103.1}
{"angle": "F6-C5-C7", "value_degrees": 111.6}
{"angle": "C5-C7-N8", "value_degrees": 115.8}
{"angle": "C5-C7-C17", "value_degrees": 103.1}
{"angle": "N8-C7-C17", "value_degrees": 112.2}
{"angle": "C7-N8-S9", "value_degrees": 124.0}
{"angle": "N8-S9-O10", "value_degrees": 106.9}

NC(=O)[C@@H]1[C@@H](C(=O)O)OCN[C@@]1(N)S(N)(=O)=O:

{"bond": "N1-C2", "length_angstrom": 1.346}
{"bond": "C2=O3", "length_angstrom": 1.222}
{"bond": "C2-C4", "length_angstrom": 1.527}
{"bond": "C4-C5", "length_angstrom": 1.536}
{"bond": "C5-C6", "length_angstrom": 1.520}
{"bond": "C6=O7", "length_angstrom": 1.204}
{"bond": "C6-O8", "length_angstrom": 1.337}
{"bond": "C5-O9", "length_angstrom": 1.415}
{"bond": "O9-C10", "length_angstrom": 1.425}
{"bond": "C10-N11", "length_angstrom": 1.438}
{"bond": "N11-C12", "length_angstrom": 1.457}
{"bond": "C12-N13", "length_angstrom": 1.420}
{"bond": "C12-S14", "length_angstrom": 1.834}
{"bond": "S14-N15", "length_angstrom": 1.640}
{"bond": "S14=O16", "length_angstrom": 1.428}
{"bond": "S14=O17", "length_angstrom": 1.435}
{"bond": "C12-C4", "length_angstrom": 1.548}

{"angle": "N1-C2-O3", "value_degrees": 122.9}
{"angle": "N1-C2-C4", "value_degrees": 115.1}
{"angle": "O3-C2-C4", "value_degrees": 122.0}
{"angle": "C2-C4-C5", "value_degrees": 109.7}
{"angle": "C2-C4-C12", "value_degrees": 114.4}
{"angle": "C5-C4-C12", "value_degrees": 107.2}
{"angle": "C4-C5-C6", "value_degrees": 110.9}
{"angle": "C4-C5-O9", "value_degrees": 111.5}
{"angle": "C6-C5-O9", "value_degrees": 104.0}
{"angle": "C5-C6-O7", "value_degrees": 124.8}
{"angle": "C5-C6-O8", "value_degrees": 111.5}
{"angle": "O7-C6-O8", "value_degrees": 123.7}
{"angle": "C5-O9-C10", "value_degrees": 111.3}
{"angle": "O9-C10-N11", "value_degrees": 112.5}

NC(=O)[C@@H]1[C@H](C(=O)O)OCN[C@]1(N)S(N)(=O)=O:

{"bond": "N1-C2", "length_angstrom": 1.343}
{"bond": "C2=O3", "length_angstrom": 1.224}
{"bond": "C2-C4", "length_angstrom": 1.530}
{"bond": "C4-C5", "length_angstrom": 1.544}
{"bond": "C5-C6", "length_angstrom": 1.514}
{"bond": "C6=O7", "length_angstrom": 1.197}
{"bond": "C6-O8", "length_angstrom": 1.347}
{"bond": "C5-O9", "length_angstrom": 1.408}
{"bond": "O9-C10", "length_angstrom": 1.432}
{"bond": "C10-N11", "length_angstrom": 1.435}
{"bond": "N11-C12", "length_angstrom": 1.449}
{"bond": "C12-N13", "length_angstrom": 1.436}
{"bond": "C12-S14", "length_angstrom": 1.835}
{"bond": "S14-N15", "length_angstrom": 1.630}
{"bond": "S14=O16", "length_angstrom": 1.432}
{"bond": "S14=O17", "length_angstrom": 1.429}
{"bond": "C12-C4", "length_angstrom": 1.556}

{"angle": "N1-C2-O3", "value_degrees": 122.9}
{"angle": "N1-C2-C4", "value_degrees": 116.7}
{"angle": "O3-C2-C4", "value_degrees": 120.3}
{"angle": "C2-C4-C5", "value_degrees": 113.6}
{"angle": "C2-C4-C12", "value_degrees": 114.8}
{"angle": "C5-C4-C12", "value_degrees": 105.9}
{"angle": "C4-C5-C6", "value_degrees": 111.9}
{"angle": "C4-C5-O9", "value_degrees": 111.6}
{"angle": "C6-C5-O9", "value_degrees": 108.2}
{"angle": "C5-C6-O7", "value_degrees": 126.1}
{"angle": "C5-C6-O8", "value_degrees": 109.8}
{"angle": "O7-C6-O8", "value_degrees": 124.1}
{"angle": "C5-O9-C10", "value_degrees": 109.7}
{"angle": "O9-C10-N11", "value_degrees": 113.3}

NC(=O)[C@@H]1[C@@H](C[C@@H]2CCCSC2)[C@H]1S(N)(=O)=O:

{"bond": "N1-C2", "length_angstrom": 1.358}
{"bond": "C2=O3", "length_angstrom": 1.217}
{"bond": "C2-C4", "length_angstrom": 1.493}
{"bond": "C4-C5", "length_angstrom": 1.505}
{"bond": "C5-C6", "length_angstrom": 1.513}
{"bond": "C6-C7", "length_angstrom": 1.529}
{"bond": "C7-C8", "length_angstrom": 1.526}
{"bond": "C8-C9", "length_angstrom": 1.526}
{"bond": "C9-C10", "length_angstrom": 1.521}
{"bond": "C10-S11", "length_angstrom": 1.808}
{"bond": "S11-C12", "length_angstrom": 1.805}
{"bond": "C5-C13", "length_angstrom": 1.502}
{"bond": "C13-S14", "length_angstrom": 1.755}
{"bond": "S14-N15", "length_angstrom": 1.628}
{"bond": "S14=O16", "length_angstrom": 1.427}
{"bond": "S14=O17", "length_angstrom": 1.425}
{"bond": "C13-C4", "length_angstrom": 1.511}
{"bond": "C12-C7", "length_angstrom": 1.524}

{"angle": "N1-C2-O3", "value_degrees": 122.9}
{"angle": "N1-C2-C4", "value_degrees": 115.2}
{"angle": "O3-C2-C4", "value_degrees": 121.9}
{"angle": "C2-C4-C5", "value_degrees": 118.0}
{"angle": "C2-C4-C13", "value_degrees": 115.5}
{"angle": "C5-C4-C13", "value_degrees": 59.8}
{"angle": "C4-C5-C6", "value_degrees": 121.1}
{"angle": "C4-C5-C13", "value_degrees": 60.3}
{"angle": "C6-C5-C13", "value_degrees": 125.9}
{"angle": "C5-C6-C7", "value_degrees": 114.4}
{"angle": "C6-C7-C8", "value_degrees": 111.0}
{"angle": "C6-C7-C12", "value_degrees": 112.6}
{"angle": "C8-C7-C12", "value_degrees": 110.9}
{"angle": "C7-C8-C9", "value_degrees": 112.8}